Tautomers (computed, isolated molecules, 298.15 K, ±2 kJ/mol):

| tautomer A | tautomer B | ΔH (A to B) (kJ/mol) | ΔG (A to B) (kJ/mol) |
| --- | --- | --- | --- |
| COC(=O)CC=CC(O)=CCN | COC(=O)CC=CC(=O)CCN | -25 | -27 |
| COC(=O)C=CCC(=O)CCN | COC(=O)CC=CC(=O)CCN | -1 | -1 |
| COC(O)=CC=CC(=O)CCN | COC(=O)CC=CC(=O)CCN | -77 | -79 |
| COC(=O)C=CCC(O)=CCN | COC(=O)CC=CC(=O)CCN | -29 | -31 |
| CN=NC1=NNON1 | CNNc1nnon1 | -164 | -164 |
| CN=NC1=NONN1 | CNNc1nnon1 | -135 | -136 |
| CNN=c1nno[nH]1 | CNNc1nnon1 | -65 | -66 |
| CC(=O)C=C(O)NC=CC(=O)O | CC(=O)CC(=O)N=CCC(=O)O | 32 | 32 |
| CC(O)=CC(=O)NC=CC(=O)O | CC(=O)CC(=O)N=CCC(=O)O | 56 | 53 |
| C=C(O)C=C(O)N=CCC(=O)O | CC(=O)CC(=O)N=CCC(=O)O | -74 | -74 |
| CP(C)CC=CO | CP(C)CCC=O | -27 | -29 |